## Heats of reaction, calculated (isolated molecules, 298.15 K, from a machine-learned potential, ±0.6 kcal/mol)

| reaction | ΔH (kcal/mol) | Gibbs energy of reaction (kcal/mol) |
| --- | --- | --- |
| CSN=CC=C[N+](=O)[O-] + bromine, BrBr ⇌ CSN=CC(Br)C(Br)[N+](=O)[O-] | -18.4 | -6.7 |